Calculated proton affinities (gas phase, 298.15 K, ±0.5 kcal/mol)

COC1CCNC(=O)C1:

ion formed	atom	proton affinity (kcal/mol)
COC1CCNC(=[OH+])C1	O	219.4
C[OH+]C1CCNC(=O)C1	O	196.0

CON1CCCCC1=O:

ion formed	atom	proton affinity (kcal/mol)
CON1CCCCC1=[OH+]	O	221.2

CSC1CCNC(=O)C1:

ion formed	atom	proton affinity (kcal/mol)
CSC1CCNC(=[OH+])C1	O	218.5
C[SH+]C1CCNC(=O)C1	S	198.2

CSN1CCCCC1=O:

ion formed	atom	proton affinity (kcal/mol)
CSN1CCCCC1=[OH+]	O	221.2